# Conformers, calculated (gas phase, atoms numbered as in the SMILES, hydrogens last, ±0.004 eV)

## COC(=O)COC(=O)Cc1ccncc1

{"conformer": "1", "shape": "C1-O2-C3-O4 3°; O2-C3-C5-O6 11°; C3-C5-O6-C7 69°; C5-O6-C7-O8 9°; O6-C7-C9-C10 87°", "energy_above_the_lowest_ev": 0.000}
{"conformer": "2", "shape": "C1-O2-C3-O4 0°; O2-C3-C5-O6 -179°; C3-C5-O6-C7 73°; C5-O6-C7-O8 4°; O6-C7-C9-C10 50°", "energy_above_the_lowest_ev": 0.019}
{"conformer": "3", "shape": "C1-O2-C3-O4 0°; O2-C3-C5-O6 175°; C3-C5-O6-C7 -73°; C5-O6-C7-O8 -5°; O6-C7-C9-C10 83°", "energy_above_the_lowest_ev": 0.021}
{"conformer": "4", "shape": "C1-O2-C3-O4 1°; O2-C3-C5-O6 174°; C3-C5-O6-C7 -70°; C5-O6-C7-O8 -7°; O6-C7-C9-C10 -178°", "energy_above_the_lowest_ev": 0.025}
{"conformer": "5", "shape": "C1-O2-C3-O4 0°; O2-C3-C5-O6 -176°; C3-C5-O6-C7 72°; C5-O6-C7-O8 7°; O6-C7-C9-C10 -172°", "energy_above_the_lowest_ev": 0.031}

## COC(=O)COc1ccccc1

{"conformer": "1", "shape": "C1-O2-C3-O4 2°; O2-C3-C5-O6 25°; C3-C5-O6-C7 68°; C5-O6-C7-C8 -178°", "energy_above_the_lowest_ev": 0.000}
{"conformer": "2", "shape": "C1-O2-C3-O4 1°; O2-C3-C5-O6 -173°; C3-C5-O6-C7 74°; C5-O6-C7-C8 179°", "energy_above_the_lowest_ev": 0.014}
{"conformer": "3", "shape": "C1-O2-C3-O4 0°; O2-C3-C5-O6 -180°; C3-C5-O6-C7 180°; C5-O6-C7-C8 0°", "energy_above_the_lowest_ev": 0.045}
{"conformer": "4", "shape": "C1-O2-C3-O4 1°; O2-C3-C5-O6 8°; C3-C5-O6-C7 -178°; C5-O6-C7-C8 -2°", "energy_above_the_lowest_ev": 0.056}
{"conformer": "5", "shape": "C1-O2-C3-O4 1°; O2-C3-C5-O6 -176°; C3-C5-O6-C7 77°; C5-O6-C7-C8 64°", "energy_above_the_lowest_ev": 0.081}

## COC(=O)C[Si](C)(C)C

{"conformer": "1", "shape": "C1-O2-C3-O4 1°; O2-C3-C5-Si6 99°; C3-C5-Si6-C7 71°", "energy_above_the_lowest_ev": 0.000}
{"conformer": "2", "shape": "C1-O2-C3-O4 1°; O2-C3-C5-Si6 94°; C3-C5-Si6-C7 62°", "energy_above_the_lowest_ev": 0.001}
{"conformer": "3", "shape": "C1-O2-C3-O4 0°; O2-C3-C5-Si6 85°; C3-C5-Si6-C7 -71°", "energy_above_the_lowest_ev": 0.009}

## COCC(=O)OCC(=O)O

{"conformer": "1", "shape": "C1-O2-C3-C4 -75°; O2-C3-C4-O5 1°; C3-C4-O6-C7 -175°; C4-O6-C7-C8 73°; O6-C7-C8-O9 3°", "energy_above_the_lowest_ev": 0.000}
{"conformer": "2", "shape": "C1-O2-C3-C4 72°; O2-C3-C4-O5 -161°; C3-C4-O6-C7 -177°; C4-O6-C7-C8 75°; O6-C7-C8-O9 5°", "energy_above_the_lowest_ev": 0.016}
{"conformer": "3", "shape": "C1-O2-C3-C4 73°; O2-C3-C4-O5 4°; C3-C4-O6-C7 -174°; C4-O6-C7-C8 73°; O6-C7-C8-O9 5°", "energy_above_the_lowest_ev": 0.019}
{"conformer": "4", "shape": "C1-O2-C3-C4 -75°; O2-C3-C4-O5 3°; C3-C4-O6-C7 -178°; C4-O6-C7-C8 71°; O6-C7-C8-O9 -170°", "energy_above_the_lowest_ev": 0.049}
{"conformer": "5", "shape": "C1-O2-C3-C4 -74°; O2-C3-C4-O5 0°; C3-C4-O6-C7 178°; C4-O6-C7-C8 -69°; O6-C7-C8-O9 168°", "energy_above_the_lowest_ev": 0.054}

## COCC(=O)OCC(C)C

{"conformer": "1", "shape": "C1-O2-C3-C4 75°; O2-C3-C4-O5 -1°; C3-C4-O6-C7 -179°; C4-O6-C7-C8 83°; O6-C7-C8-C9 -179°", "energy_above_the_lowest_ev": 0.000}
{"conformer": "2", "shape": "C1-O2-C3-C4 -74°; O2-C3-C4-O5 2°; C3-C4-O6-C7 -180°; C4-O6-C7-C8 84°; O6-C7-C8-C9 59°", "energy_above_the_lowest_ev": 0.001}
{"conformer": "3", "shape": "C1-O2-C3-C4 -74°; O2-C3-C4-O5 2°; C3-C4-O6-C7 179°; C4-O6-C7-C8 179°; O6-C7-C8-C9 175°", "energy_above_the_lowest_ev": 0.003}
{"conformer": "4", "shape": "C1-O2-C3-C4 74°; O2-C3-C4-O5 -1°; C3-C4-O6-C7 -179°; C4-O6-C7-C8 -179°; O6-C7-C8-C9 -62°", "energy_above_the_lowest_ev": 0.016}
{"conformer": "5", "shape": "C1-O2-C3-C4 -74°; O2-C3-C4-O5 2°; C3-C4-O6-C7 -179°; C4-O6-C7-C8 106°; O6-C7-C8-C9 174°", "energy_above_the_lowest_ev": 0.016}

## COCC(=O)OCCc1ccccc1

{"conformer": "1", "shape": "C1-O2-C3-C4 74°; O2-C3-C4-O5 -2°; C3-C4-O6-C7 -179°; C4-O6-C7-C8 82°; O6-C7-C8-C9 178°", "energy_above_the_lowest_ev": 0.000}
{"conformer": "2", "shape": "C1-O2-C3-C4 74°; O2-C3-C4-O5 -167°; C3-C4-O6-C7 -180°; C4-O6-C7-C8 172°; O6-C7-C8-C9 -63°", "energy_above_the_lowest_ev": 0.006}
{"conformer": "3", "shape": "C1-O2-C3-C4 -73°; O2-C3-C4-O5 -1°; C3-C4-O6-C7 -177°; C4-O6-C7-C8 75°; O6-C7-C8-C9 51°", "energy_above_the_lowest_ev": 0.008}
{"conformer": "4", "shape": "C1-O2-C3-C4 75°; O2-C3-C4-O5 0°; C3-C4-O6-C7 -175°; C4-O6-C7-C8 75°; O6-C7-C8-C9 53°", "energy_above_the_lowest_ev": 0.008}
{"conformer": "5", "shape": "C1-O2-C3-C4 74°; O2-C3-C4-O5 -2°; C3-C4-O6-C7 -178°; C4-O6-C7-C8 170°; O6-C7-C8-C9 -63°", "energy_above_the_lowest_ev": 0.025}